## Calculated conformers (gas phase, atoms numbered as in the SMILES, hydrogens last, ±0.4 kJ/mol)

### CCC1CCCC1

| conformer | shape | energy above the lowest (kJ/mol) |
| --- | --- | --- |
| 1 | C1-C2-C3-C4 179° | 0.00 |
| 2 | C1-C2-C3-C4 70° | 3.21 |

### C[C@]12CC[C@H](COc3nnco3)[C@@H](F)[C@]1(F)OOC2

| conformer | shape | energy above the lowest (kJ/mol) |
| --- | --- | --- |
| 1 | C4-C5-C6-O7 -64°; C5-C6-O7-C8 177°; C6-O7-C8-N9 -2°; C1 on C2 axial; C19 on C2 equatorial; C6 on C5 equatorial; F14 on C13 equatorial; F16 on C15 axial; O17 on C15 equatorial | 0.00 |
| 2 | C4-C5-C6-O7 -65°; C5-C6-O7-C8 106°; C6-O7-C8-N9 -3°; C1 on C2 axial; C19 on C2 equatorial; C6 on C5 equatorial; F14 on C13 equatorial; F16 on C15 axial; O17 on C15 equatorial | 2.08 |
| 3 | C4-C5-C6-O7 62°; C5-C6-O7-C8 -177°; C6-O7-C8-N9 1°; C1 on C2 axial; C19 on C2 equatorial; C6 on C5 equatorial; F14 on C13 equatorial; F16 on C15 axial; O17 on C15 equatorial | 4.81 |
| 4 | C4-C5-C6-O7 61°; C5-C6-O7-C8 -104°; C6-O7-C8-N9 1°; C1 on C2 axial; C19 on C2 equatorial; C6 on C5 equatorial; F14 on C13 equatorial; F16 on C15 axial; O17 on C15 equatorial | 5.43 |
| 5 | C4-C5-C6-O7 174°; C5-C6-O7-C8 94°; C6-O7-C8-N9 6°; C1 on C2 axial; C19 on C2 equatorial; C6 on C5 equatorial; F14 on C13 equatorial; F16 on C15 axial; O17 on C15 equatorial | 6.99 |

### C[C@]12CC[C@H](COc3nnco3)[C@@H](F)[C@@]1(F)OOC2

| conformer | shape | energy above the lowest (kJ/mol) |
| --- | --- | --- |
| 1 | C4-C5-C6-O7 -60°; C5-C6-O7-C8 178°; C6-O7-C8-N9 -2°; C1 on C2 axial; C19 on C2 equatorial; C6 on C5 equatorial; F14 on C13 equatorial; F16 on C15 equatorial; O17 on C15 axial | 0.00 |
| 2 | C4-C5-C6-O7 63°; C5-C6-O7-C8 -176°; C6-O7-C8-N9 1°; C1 on C2 axial; C19 on C2 equatorial; C6 on C5 equatorial; F14 on C13 equatorial; F16 on C15 equatorial; O17 on C15 axial | 3.49 |
| 3 | C4-C5-C6-O7 62°; C5-C6-O7-C8 -102°; C6-O7-C8-N9 3°; C1 on C2 axial; C19 on C2 equatorial; C6 on C5 equatorial; F14 on C13 equatorial; F16 on C15 equatorial; O17 on C15 axial | 4.15 |
| 4 | C4-C5-C6-O7 55°; C5-C6-O7-C8 81°; C6-O7-C8-N9 -1°; C1 on C2 axial; C19 on C2 equatorial; C6 on C5 equatorial; F14 on C13 equatorial; F16 on C15 equatorial; O17 on C15 axial | 6.97 |
| 5 | C4-C5-C6-O7 165°; C5-C6-O7-C8 177°; C6-O7-C8-N9 1°; C1 on C2 axial; C19 on C2 equatorial; C6 on C5 equatorial; F14 on C13 equatorial; F16 on C15 equatorial; O17 on C15 axial | 11.54 |